Effects of one substituent, computed (isolated molecules, 298.15 K, ±0.03 eV)

Bond dissociation enthalpy:

substituent: molecule | product | bond dissociation enthalpy (eV)
dimethylamino: CN(C)c1cccc(C(=O)NCC2CC2)c1 | CN(C)c1[c]ccc(C(=O)NCC2CC2)c1 + [H] | 4.831
isopropyl: CC(C)c1cccc(C(=O)NCC2CC2)c1 | CC(C)c1[c]ccc(C(=O)NCC2CC2)c1 + [H] | 4.862
cyclopropyl: O=C(NCC1CC1)c1cccc(C2CC2)c1 | O=C(NCC1CC1)c1cc[c]c(C2CC2)c1 + [H] | 4.878
ethyl: CCc1cccc(C(=O)NCC2CC2)c1 | CCc1[c]ccc(C(=O)NCC2CC2)c1 + [H] | 4.886
acetamido: CC(=O)Nc1cccc(C(=O)NCC2CC2)c1 | CC(=O)Nc1[c]ccc(C(=O)NCC2CC2)c1 + [H] | 4.905

Deprotonation enthalpy:

substituent: molecule | product | deprotonation enthalpy (eV)
nitro: CSCC(N)C[N+](=O)[O-] | CSCC(N)[CH-][N+](=O)[O-] | 15.094
formyl: CSCC(N)CC=O | CSCC(N)[CH-]C=O | 15.477
carboxy: CSCC(N)CC(=O)O | CSCC(N)[CH-]C(=O)O | 15.696
cyano: CSCC(N)CC#N | CSCC(N)[CH-]C#N | 15.906
carbamoyl: CSCC(N)CC(N)=O | CSCC(N)[CH-]C(N)=O | 16.023

Hydrolysis of the C(=O)-N bond with O:

substituent: molecule | product | reaction enthalpy (eV)
trifluoromethyl: O=C(O)N(c1ccc(F)cc1)C(F)(F)F | Fc1ccc(NC(F)(F)F)cc1 + O=C(O)O | -0.156
oxiranyl: O=C(O)N(c1ccc(F)cc1)C1CO1 | Fc1ccc(NC2CO2)cc1 + O=C(O)O | 0.135
ethyl: CCN(C(=O)O)c1ccc(F)cc1 | CCNc1ccc(F)cc1 + O=C(O)O | 0.218
H: O=C(O)Nc1ccc(F)cc1 | Nc1ccc(F)cc1 + O=C(O)O | 0.233
2-hydroxyethyl: O=C(O)N(CCO)c1ccc(F)cc1 | O=C(O)O + OCCNc1ccc(F)cc1 | 0.257